Computed conformers (gas phase, atoms numbered as in the SMILES, hydrogens last, ±0.4 kJ/mol):

C=Cc1ccc2c(n1)[C@H](C(=O)OC)CS2

| conformer | shape | energy above the lowest (kJ/mol) |
| --- | --- | --- |
| 1 | C1-C2-C3-C4 -180°; C7-C9-C10-O11 -81°; C9-C10-O12-C13 -175° | 0.00 |
| 2 | C1-C2-C3-C4 2°; C7-C9-C10-O11 -81°; C9-C10-O12-C13 -175° | 3.51 |
| 3 | C1-C2-C3-C4 180°; C7-C9-C10-O11 -163°; C9-C10-O12-C13 179° | 3.83 |

Cc1ncc(S(N)(=O)=O)c(C(F)(F)F)c1COC(C)(C)C

| conformer | shape | energy above the lowest (kJ/mol) |
| --- | --- | --- |
| 1 | C4-C5-S6-N7 -109°; C5-S6-N7-H26 -104°; C5-C10-C11-F12 -20°; C10-C15-C16-O17 -103°; C15-C16-O17-C18 177° | 0.00 |
| 2 | C4-C5-S6-N7 -108°; C5-S6-N7-H26 -103°; C5-C10-C11-F12 99°; C10-C15-C16-O17 -101°; C15-C16-O17-C18 -176° | 0.37 |
| 3 | C4-C5-S6-N7 -108°; C5-S6-N7-H26 -104°; C5-C10-C11-F12 -137°; C10-C15-C16-O17 133°; C15-C16-O17-C18 -91° | 4.26 |
| 4 | C4-C5-S6-N7 -103°; C5-S6-N7-H26 129°; C5-C10-C11-F12 -34°; C10-C15-C16-O17 55°; C15-C16-O17-C18 177° | 6.59 |

C/C(=C\CCl)[Si](C)(C)C

| conformer | shape | energy above the lowest (kJ/mol) |
| --- | --- | --- |
| 1 | C2-C3-C4-Cl5 111°; C1-C2-Si6-C7 -60° | 0.00 |
| 2 | C2-C3-C4-Cl5 -103°; C1-C2-Si6-C7 -53° | 0.15 |

CS[C@H]1N[C@H]1[Si](C)(C)C

| conformer | shape | energy above the lowest (kJ/mol) |
| --- | --- | --- |
| 1 | C1-S2-C3-N4 76°; N4-C5-Si6-C7 133° | 0.00 |
| 2 | C1-S2-C3-N4 -167°; N4-C5-Si6-C7 134° | 7.51 |

CC(=O)c1cncc(/N=N/c2nnno2)n1

| conformer | shape | energy above the lowest (kJ/mol) |
| --- | --- | --- |
| 1 | C1-C2-C4-C5 180°; C7-C8-N9-N10 16°; N9-N10-C11-N12 -179° | 0.00 |
| 2 | C1-C2-C4-C5 -180°; C7-C8-N9-N10 -180°; N9-N10-C11-N12 180° | 0.33 |
| 3 | C1-C2-C4-C5 -180°; C7-C8-N9-N10 176°; N9-N10-C11-N12 4° | 3.53 |
| 4 | C1-C2-C4-C5 -180°; C7-C8-N9-N10 -10°; N9-N10-C11-N12 35° | 3.99 |

CC(=O)N[C@H]1[C@H](C)C[C@H](O)C[C@@H]1NC(=O)n1nnnc1C

| conformer | shape | energy above the lowest (kJ/mol) |
| --- | --- | --- |
| 1 | C1-C2-N4-C5 -176°; C2-N4-C5-C6 144°; C8-C9-O10-H34 -179°; C11-C12-N13-C14 78°; C12-N13-C14-O15 -4°; N4 on C5 equatorial; C7 on C6 equatorial; O10 on C9 equatorial; N13 on C12 equatorial; hydrogen bond N13-H···O3 2.06 Å | 0.00 |
| 2 | C1-C2-N4-C5 169°; C2-N4-C5-C6 135°; C8-C9-O10-H34 -59°; C11-C12-N13-C14 145°; C12-N13-C14-O15 -5°; N4 on C5 equatorial; C7 on C6 equatorial; O10 on C9 equatorial; N13 on C12 equatorial | 3.37 |
| 3 | C1-C2-N4-C5 167°; C2-N4-C5-C6 99°; C8-C9-O10-H34 58°; C11-C12-N13-C14 143°; C12-N13-C14-O15 -4° | 17.56 |
| 4 | C1-C2-N4-C5 -174°; C2-N4-C5-C6 149°; C8-C9-O10-H34 179°; C11-C12-N13-C14 83°; C12-N13-C14-O15 -1°; hydrogen bond N13-H···O3 2.04 Å | 21.84 |
| 5 | C1-C2-N4-C5 9°; C2-N4-C5-C6 110°; C8-C9-O10-H34 -62°; C11-C12-N13-C14 -65°; C12-N13-C14-O15 2°; N4 on C5 equatorial; C7 on C6 equatorial; O10 on C9 equatorial; N13 on C12 equatorial | 22.43 |